# Calculated geometry of C[C@H]1[C@H]2CCC[C@@H]2C[C@@H]1O[C@@H]1CC[C@H]2COCN[C@H]21, C16H27NO2 (isolated molecules, Å, at the energy minimum)

46
C[C@H]1[C@H]2CCC[C@@H]2C[C@@H]1O[C@@H]1CC[C@H]2COCN[C@H]21
H -2.6261 4.2849 -2.9261
O -0.8889 3.7655 -3.8014
H 0.8907 -3.1033 1.8934
H -1.8929 -0.2274 -2.8936
H 0.7447 0.2973 -4.0494
H -1.6672 0.3930 -0.6162
C 0.2389 -1.0785 0.1731
H -0.5750 -2.5462 3.9163
H 3.0443 -3.1160 3.0608
H 2.0925 -2.2285 -0.0969
H 1.9678 -1.5492 5.1496
H -0.7625 1.1551 -4.3519
H 2.2753 -0.6611 0.7001
C -0.0926 0.8019 -3.5701
H -0.4188 -1.1222 -2.5442
C 1.3864 -2.1299 1.9979
H -2.3891 -1.9249 2.3505
H 3.0661 -1.3552 3.0832
C 0.4195 3.3191 -3.4767
H -0.2894 -0.9796 4.6649
H -1.1563 4.5851 -1.9517
C 0.3922 1.9962 -2.7320
C -0.8518 -0.1240 -2.5943
C 0.1211 -1.7076 3.9668
H 1.4705 -3.1973 4.8453
C 0.3766 -1.1510 2.5754
C 1.6399 -1.5460 0.6204
C -0.6513 -0.9781 1.4579
N -1.8484 2.5765 -2.0317
H 0.9551 3.2311 -4.4203
H -0.1732 2.5820 -0.6951
H -0.2076 -1.8072 -0.5143
H 1.3888 1.7948 -2.3351
O 0.3863 0.1615 -0.4975
H 0.9171 4.0832 -2.8656
C 2.4135 -2.2301 3.1128
C -0.5830 2.0313 -1.5515
H 0.9083 -0.1967 2.6830
C 1.5334 -2.2065 4.3980
C -0.7692 0.5591 -1.2216
H -1.1027 0.0150 1.4870
H -2.3913 -1.9207 0.5860
C -1.6603 3.8795 -2.6364
H -2.5210 2.6375 -1.2777
C -1.7578 -2.0246 1.4679
H -1.3526 -3.0377 1.4609

Rotational constants (GHz): 0.998, 0.161, 0.158